Bond strengths, calculated (isolated molecules, 298.15 K, ±0.019 eV):

BrC=Cc1cccs1:

bond: radicals formed; bond dissociation enthalpy (eV)
C-Br: bromine atom ([Br]) + [CH]=Cc1cccs1; 3.494
C-C: [CH]=CBr + [c]1cccs1; 5.252
C-H: Br[C]=Cc1cccs1 + hydrogen atom ([H]); 4.728
C-H: BrC=[C]c1cccs1 + hydrogen atom ([H]); 4.369
C-H: BrC=Cc1[c]ccs1 + hydrogen atom ([H]); 4.997
C-H: BrC=Cc1c[c]cs1 + hydrogen atom ([H]); 5.018
C-H: BrC=Cc1cc[c]s1 + hydrogen atom ([H]); 5.116

vinylacetylene (C#CC=C):

C-C: [C]#C + vinyl radical ([CH]=C); 5.957
C-H: [C]#CC=C + hydrogen atom ([H]); 5.696
C-H: C#C[C]=C + hydrogen atom ([H]); 4.384
C-H: [CH]=CC#C + hydrogen atom ([H]); 4.900

C#CC=CC#N:

C-C: [C]#C + [CH]=CC#N; 6.059
C-C: [CH]=CC#C + [C]#N; 5.772
C-H: [C]#CC=CC#N + hydrogen atom ([H]); 5.815
C-H: C#C[C]=CC#N + hydrogen atom ([H]); 4.489
C-H: C#CC=[C]C#N + hydrogen atom ([H]); 4.711

C#CC=CC(=O)OC:

C-C: [C]#C + [CH]=CC(=O)OC; 6.042
C-C: [CH]=CC#C + CO[C]=O; 4.664
C-O: C#CC=C[C]=O + methoxy radical (C[O]); 4.347
C-O: C#CC=CC([O])=O + methyl radical ([CH3]); 3.847
C-H: [C]#CC=CC(=O)OC + hydrogen atom ([H]); 5.739
C-H: C#C[C]=CC(=O)OC + hydrogen atom ([H]); 4.460
C-H: C#CC=[C]C(=O)OC + hydrogen atom ([H]); 4.953
C-H: C#CC=CC(=O)O[CH2] + hydrogen atom ([H]); 4.297

C#CC=CC(C)(C)C:

C-C: [C]#C + [CH]=CC(C)(C)C; 5.987
C-C: [CH]=CC#C + tert-butyl radical (C[C](C)C); 4.359
C-C: C#CC=C[C](C)C + methyl radical ([CH3]); 2.987
C-H: [C]#CC=CC(C)(C)C + hydrogen atom ([H]); 5.631
C-H: C#C[C]=CC(C)(C)C + hydrogen atom ([H]); 4.369
C-H: C#CC=[C]C(C)(C)C + hydrogen atom ([H]); 4.756
C-H: C#CC=CC([CH2])(C)C + hydrogen atom ([H]); 4.437

C#CC=CC1CC1:

C-C: [C]#C + [CH]=CC1CC1; 6.057
C-C: [CH]=CC#C + [CH]1CC1; 4.960
C-H: [C]#CC=CC1CC1 + hydrogen atom ([H]); 5.561
C-H: C#C[C]=CC1CC1 + hydrogen atom ([H]); 4.454
C-H: C#CC=[C]C1CC1 + hydrogen atom ([H]); 4.776
C-H: C#CC=C[C]1CC1 + hydrogen atom ([H]); 4.004
C-H: C#CC=CC1[CH]C1 + hydrogen atom ([H]); 4.763

C#CC=CCC#C:

C-C: [C]#C + [CH]=CCC#C; 6.040
C-C: [CH]=CC#C + C#C[CH2]; 3.991
C-C: C#CC=C[CH2] + [C]#C; 4.595
C-H: [C]#CC=CCC#C + hydrogen atom ([H]); 5.662
C-H: C#C[C]=CCC#C + hydrogen atom ([H]); 4.457
C-H: C#CC=[C]CC#C + hydrogen atom ([H]); 4.827
C-H: C#C[CH]C=CC#C + hydrogen atom ([H]); 3.290
C-H: [C]#CCC=CC#C + hydrogen atom ([H]); 5.791

C#CC=CCC=C:

C-C: [C]#C + [CH]=CCC=C; 6.026
C-C: [CH]=CC#C + allyl radical ([CH2]C=C); 3.859
C-C: C#CC=C[CH2] + vinyl radical ([CH]=C); 3.555
C-H: [C]#CC=CCC=C + hydrogen atom ([H]); 5.643
C-H: C#C[C]=CCC=C + hydrogen atom ([H]); 4.434
C-H: C#CC=[C]CC=C + hydrogen atom ([H]); 4.787
C-H: C#CC=C[CH]C=C + hydrogen atom ([H]); 3.167
C-H: C#CC=CC[C]=C + hydrogen atom ([H]); 4.691
C-H: [CH]=CCC=CC#C + hydrogen atom ([H]); 4.823